Conformers (computed, isolated molecules, atoms numbered as in the SMILES, hydrogens last, ±0.4 kJ/mol)

CN(C)c1cccnc1OS(=O)(=O)O

conformer: shape | relative energy (kJ/mol)
1: C1-N2-C4-C5 -124°; N8-C9-O10-S11 -36°; C9-O10-S11-O12 -53°; O10-S11-O14-H24 -50°; hydrogen bond O14-H···N8 1.76 Å | 0.00
2: C1-N2-C4-C5 5°; N8-C9-O10-S11 45°; C9-O10-S11-O12 51°; O10-S11-O14-H24 45°; hydrogen bond O14-H···N8 1.75 Å | 1.58
3: C1-N2-C4-C5 106°; N8-C9-O10-S11 105°; C9-O10-S11-O12 -156°; O10-S11-O14-H24 -43° | 6.27
4: C1-N2-C4-C5 -152°; N8-C9-O10-S11 46°; C9-O10-S11-O12 -179°; O10-S11-O14-H24 46°; hydrogen bond O14-H···N8 1.76 Å | 8.95

CN(C)c1cccnc1Oc1ccccc1

1: C1-N2-C4-C5 10°; N8-C9-O10-C11 9°; C9-O10-C11-C12 64° | 0.00
2: C1-N2-C4-C5 10°; N8-C9-O10-C11 -2°; C9-O10-C11-C12 -93° | 0.15
3: C1-N2-C4-C5 -11°; N8-C9-O10-C11 112°; C9-O10-C11-C12 162° | 4.03
4: C1-N2-C4-C5 -116°; N8-C9-O10-C11 9°; C9-O10-C11-C12 -110° | 8.20